## Bond lengths and angles of C=C/C=C/OCF, computed (isolated molecules, atoms numbered as in the SMILES, hydrogens last)

bond	length (Å)
C1=C2	1.338
C2-C3	1.449
C3=C4	1.334
C4-O5	1.369
O5-C6	1.378
C6-F7	1.376

angle	value (degrees)
C1-C2-C3	123.9
C2-C3-C4	121.9
C3-C4-O5	121.2
C4-O5-C6	114.7
O5-C6-F7	110.5